## Electron affinities of radicals, calculated (gas phase, 298.15 K, ±0.02 eV)

| radical | anion | electron affinity (eV) |
| --- | --- | --- |
| OB(O)C1CCCC[N]1 | OB(O)C1CCCC[N-]1 | 1.288 |
| [O]B(O)C1CCCCO1 | [O-]B(O)C1CCCCO1 | 3.062 |
| [O]B(O)C1CCCCN1 | [O-]B(O)C1CCCCN1 | 3.140 |